Calculated positions (Å) and forces (eV/Å, ±0.009), a distorted molecule. Atoms in the order of the SMILES, hydrogens last

**CS(=O)(=O)[C@@H]1C(=O)NC(=O)[C@@H]1c1ccccc1**

Energy above the relaxed shape: 0.632 eV

Positions:
C1 2.663 1.525 -1.682
S2 1.619 0.557 -0.628
O3 1.885 0.908 0.684
O4 1.657 -0.766 -1.116
C5 -0.019 1.215 -0.963
C6 -0.138 2.684 -0.632
O7 0.405 3.615 -1.240
N8 -0.799 2.779 0.562
C9 -1.338 1.607 1.041
O10 -1.911 1.427 2.035
C11 -1.130 0.544 -0.087
C12 -0.961 -0.901 0.410
C13 -1.433 -1.914 -0.418
C14 -1.255 -3.233 -0.026
C15 -0.613 -3.537 1.152
C16 -0.118 -2.503 1.986
C17 -0.323 -1.223 1.561
H18 2.558 2.630 -1.456
H19 3.625 1.190 -1.539
H20 2.344 1.375 -2.750
H21 -0.238 1.071 -2.034
H22 -0.891 3.648 1.075
H23 -2.061 0.592 -0.628
H24 -1.968 -1.668 -1.378
H25 -1.619 -4.016 -0.697
H26 -0.427 -4.577 1.437
H27 0.403 -2.720 2.915
H28 0.046 -0.406 2.215

Forces:
C1 -2.737 2.041 -1.302
S2 -0.620 1.130 -3.542
O3 0.868 0.477 3.682
O4 0.047 -1.200 -0.063
C5 -1.364 -0.652 -1.031
C6 1.901 1.442 -0.418
O7 -1.277 -1.523 0.989
N8 -0.093 1.066 0.173
C9 1.348 -1.323 -3.427
O10 -1.576 0.026 3.114
C11 0.810 0.121 1.189
C12 -0.809 1.087 -2.131
C13 -0.659 0.312 -0.771
C14 -0.462 -0.330 -0.998
C15 0.992 -0.262 1.288
C16 -0.545 -1.645 -0.813
C17 1.179 1.848 2.398
H18 0.135 -1.411 -0.068
H19 2.169 -0.784 0.365
H20 0.337 -0.017 1.068
H21 0.329 -0.009 0.378
H22 0.063 -0.091 -0.217
H23 -0.267 -0.017 -0.443
H24 0.683 -0.315 1.142
H25 0.166 0.153 0.402
H26 -0.227 0.399 -0.164
H27 -0.142 0.032 -0.234
H28 -0.249 -0.554 -0.566